**Proton affinities (calculated, isolated molecules, 298.15 K, machine-learned potential, ±0.5 kcal/mol)**

c1ccc2nc(C3CC3)ccc2c1:

ion formed: atom | proton affinity (kcal/mol)
- c1ccc2[nH+]c(C3CC3)ccc2c1: N | 232.5

c1ccc2ncccc2c1:

- c1ccc2[nH+]cccc2c1: N | 227.5